Reaction enthalpies from bond strengths, computed (isolated molecules, 298.15 K, bond dissociation enthalpies in kcal/mol, ±0.6 kcal/mol)

NC(=O)c1cnc(C2CC2)nc1 + [H][H] (hydrogen) -> C1CC1 (cyclopropane) + NC(=O)c1cncnc1; broken C-C in NC(=O)c1cnc(C2CC2)nc1 114.8, H-H in [H][H] (hydrogen) 104.1; formed C-H in C1CC1 (cyclopropane) 108.7, C-H in NC(=O)c1cncnc1 109.3; ΔH 218.9 - 218.0 = 0.9 kcal/mol

NC(=O)c1cnc(F)nc1 + S (hydrogen sulfide) -> NC(=O)c1cnc(S)nc1 + F (hydrogen fluoride); broken C-F in NC(=O)c1cnc(F)nc1 129.7, S-H in S (hydrogen sulfide) 90.9; formed C-S in NC(=O)c1cnc(S)nc1 88.0, F-H in F (hydrogen fluoride) 136.3; ΔH 220.6 - 224.3 = -3.7 kcal/mol

NC(=O)c1ncc(C(F)(F)F)cn1 + [H][H] (hydrogen) -> FC(F)F (fluoroform) + NC(=O)c1ncccn1; broken C-C in NC(=O)c1ncc(C(F)(F)F)cn1 109.3, H-H in [H][H] (hydrogen) 104.1; formed C-H in FC(F)F (fluoroform) 106.6, C-H in NC(=O)c1ncccn1 114.8; ΔH 213.4 - 221.4 = -8.0 kcal/mol

NC(=O)c1ncc(C2CC2)cn1 + F (hydrogen fluoride) -> Fc1ncc(C2CC2)cn1 + NC=O (formamide); broken C-C in NC(=O)c1ncc(C2CC2)cn1 97.0, F-H in F (hydrogen fluoride) 136.3; formed C-F in Fc1ncc(C2CC2)cn1 129.5, C-H in NC=O (formamide) 93.8; ΔH 233.3 - 223.3 = 10.0 kcal/mol